Calculated electron affinities of radicals (gas phase, 298.15 K, from a machine-learned potential, ±2 kJ/mol)

radical: anion, electron affinity (kJ/mol)
CCOC(=O)[CH]OC(C)=O: CCOC(=O)[CH-]OC(C)=O, 180.9
[CH2]C(=O)OCC(=O)OCC: [CH2-]C(=O)OCC(=O)OCC, 188.8
CCOC(=O)[CH]SC: CCOC(=O)[CH-]SC, 169.0
CN(C)[CH]C(=O)OCC#N: CN(C)[CH-]C(=O)OCC#N, 153.3
CN(C)CC(=O)O[CH]C#N: CN(C)CC(=O)O[CH-]C#N, 170.1
CN(C)[CH]C(=O)OCC1CC1: CN(C)[CH-]C(=O)OCC1CC1, 112.7
CN(C)[CH]C(=O)OCCN: CN(C)[CH-]C(=O)OCCN, 114.2
CN(C)CC(=O)OCC[NH]: CN(C)CC(=O)OCC[NH-], 107.0
CN(C)[CH]C(=O)OCCl: CN(C)[CH-]C(=O)OCCl, 138.4